# Geometry of O=C(/C=C(\O)Cl)CC(F)F, C5H5ClF2O2 (computed, isolated molecules, Å, at the energy minimum)

Rotational constants (GHz): 3.091, 0.432, 0.412

15
O=C(/C=C(\O)Cl)CC(F)F C5H5ClF2O2
H 1.1957 1.0137 1.1331
C 1.6949 -1.0519 1.1260
C -0.3351 -0.0863 0.0678
H -1.8267 -0.8715 -1.3231
F 2.4644 -0.9069 0.0147
H 0.1462 -0.0089 2.1284
C 0.6770 0.0585 1.1781
F 2.5209 -0.9579 2.1990
O -2.2291 -0.2031 -1.9643
O -0.8396 -1.2038 -0.1352
H -0.2454 2.0293 -0.5210
Cl -2.1427 2.2431 -2.6350
H 1.2557 -2.0455 1.1068
C -1.6384 0.9211 -1.6750
C -0.6977 1.0700 -0.7002